Computed conformers (isolated molecules, atoms numbered as in the SMILES, hydrogens last, ±0.1 kcal/mol):

CN(C)[C@@H]1C[C@H]2CCC[C@@H]2[C@@H]2[C@@H](CC[C@@H]2Br)C1

conformer,shape,energy above the lowest (kcal/mol)
1,C1-N2-C4-C5 -52°,0.00
2,C1-N2-C4-C5 -178°,3.48
3,C1-N2-C4-C5 37°,4.75
4,C1-N2-C4-C5 180°,5.08
5,C1-N2-C4-C5 -165°,5.95

C#CN(CN)C1CCCCC1

conformer,shape,energy above the lowest (kcal/mol)
1,C2-N3-C4-N5 61°; N3-C4-N5-H15 53°; C2-N3-C6-C7 -59°; N3 on C6 equatorial,0.00
2,C2-N3-C4-N5 -62°; N3-C4-N5-H15 63°; C2-N3-C6-C7 155°; N3 on C6 equatorial,1.32
3,C2-N3-C4-N5 78°; N3-C4-N5-H15 174°; C2-N3-C6-C7 70°; N3 on C6 equatorial,1.77
4,C2-N3-C4-N5 -77°; N3-C4-N5-H15 70°; C2-N3-C6-C7 -57°; N3 on C6 equatorial,1.92
5,C2-N3-C4-N5 131°; N3-C4-N5-H15 178°; C2-N3-C6-C7 -49°; N3 on C6 equatorial,4.44

C/C(=C/N)CCl

conformer,shape,energy above the lowest (kcal/mol)
1,C2-C3-N4-H11 164°; C1-C2-C5-Cl6 101°,0.00
2,C2-C3-N4-H11 147°; C1-C2-C5-Cl6 -87°,1.05

14
C/C(=C/N)CCl conformer 1, 0.00 kcal/mol
C 1.80 -0.18 0.23
C 0.33 0.04 0.11
C -0.57 -0.79 0.66
N -1.95 -0.65 0.54
C -0.15 1.22 -0.66
Cl -0.71 0.76 -2.33
H 2.25 -0.33 -0.76
H 2.02 -1.05 0.84
H 2.30 0.68 0.68
H -0.24 -1.62 1.27
H -2.47 -1.47 0.79
H -2.26 -0.28 -0.35
H 0.64 1.95 -0.82
H -1.01 1.70 -0.20

14
C/C(=C/N)CCl conformer 2, 1.05 kcal/mol
C -1.79 0.25 0.04
C -0.30 0.09 -0.04
C 0.50 0.43 0.99
N 1.85 0.16 1.12
C 0.26 -0.52 -1.27
Cl 0.31 -2.33 -1.18
H -2.09 0.71 0.98
H -2.28 -0.73 -0.03
H -2.16 0.86 -0.78
H 0.06 0.89 1.87
H 2.39 0.86 1.61
H 2.32 -0.17 0.30
H 1.28 -0.21 -1.48
H -0.36 -0.30 -2.14

COC(=O)CCCCCN

conformer,shape,energy above the lowest (kcal/mol)
1,C1-O2-C3-O4 -1°; O2-C3-C5-C6 166°; C3-C5-C6-C7 -70°; C5-C6-C7-C8 180°; C6-C7-C8-C9 179°,0.00
2,C1-O2-C3-O4 -1°; O2-C3-C5-C6 168°; C3-C5-C6-C7 -70°; C5-C6-C7-C8 -180°; C6-C7-C8-C9 -176°,0.10
3,C1-O2-C3-O4 -3°; O2-C3-C5-C6 -67°; C3-C5-C6-C7 -45°; C5-C6-C7-C8 -59°; C6-C7-C8-C9 168°,0.20
4,C1-O2-C3-O4 1°; O2-C3-C5-C6 -160°; C3-C5-C6-C7 66°; C5-C6-C7-C8 62°; C6-C7-C8-C9 174°,0.65
5,C1-O2-C3-O4 -1°; O2-C3-C5-C6 167°; C3-C5-C6-C7 -71°; C5-C6-C7-C8 175°; C6-C7-C8-C9 64°,0.67